# Proton affinities, calculated (isolated molecules, 298.15 K, ±0.6 kcal/mol)

## O=C(COP(=O)(O)O)OCC(F)(F)F

ion formed: atom, proton affinity (kcal/mol)
- O=C(COP(O)(O)=[OH+])OCC(F)(F)F: O, 206.5
- O=C(C[OH+]P(=O)(O)O)OCC(F)(F)F: O, 173.9

## CC(=O)OC1CCCC(S(C)(=O)=O)O1

- CC(=O)OC1CCCC(S(C)(=O)=[OH+])O1: O, 201.1
- CC(=O)OC1CCCC(S(C)(=O)=O)[OH+]1: O, 194.9

## CCc1ncccc1CN

- CCc1[nH+]cccc1CN: N, 232.8
- CCc1ncccc1C[NH3+]: N, 218.9